Computed reaction energies (gas phase, 298.15 K, ±0.7 kcal/mol)

reaction: type, reaction enthalpy (kcal/mol), Gibbs energy of reaction (kcal/mol)
- C=C(C=CB(O)O)NC(C)=O + BrBr (bromine) ⇌ CC(=O)NC(Br)(C=CB(O)O)CBr: addition of bromine to the C=C bond, -20.9, -9.2
- C=C(C=CB(O)O)NC(C)=O + [H][H] (hydrogen) ⇌ C=C(CCB(O)O)NC(C)=O: hydrogenation of the C=C bond, -27.1, -17.3
- C=C(C=CB(O)O)NC(C)=O + O (water) ⇌ C=C(NC(C)=O)C(O)CB(O)O: addition of water to the C=C bond, -10.4, 2.0
- C=C(C=CB(O)O)NC(C)=O + Cl (hydrogen chloride) ⇌ CC(=O)NC(C)(Cl)C=CB(O)O: addition of hydrogen chloride to the C=C bond, -9.4, 1.5
- C=C(C=CB(O)O)NC(C)=O + C=C (ethylene) ⇌ CC(=O)NC1=CC(B(O)O)CCC1: Diels-Alder reaction with ethylene, -39.9, -25.2
- C=C(C=CB(O)O)NC(C)=O + C (methane) ⇌ C=C(C=CB(O)O)NC=O + CC (ethane): exchange of groups with methane, 8.8, 8.4
- C=C(C=CB(O)O)NC(C)=O + ClCl (chlorine) ⇌ C=C(C=CB(O)O)NC(=O)CCl + Cl (hydrogen chloride): chlorination of a saturated carbon, -27.3, -26.2
- C=C(C=CB(O)O)NC(C)=O + O (water) ⇌ C=C(N)C=CB(O)O + CC(=O)O (acetic acid): hydrolysis of the C(=O)-N bond, 0.7, 0.4
- C=C(C=CBr)S(C)(=O)=O + ClCl (chlorine) ⇌ C=C(C=CBr)S(=O)(=O)CCl + Cl (hydrogen chloride): chlorination of a saturated carbon, -22.7, -21.9
- C=C(C=CBr)S(C)(=O)=O + C (methane) ⇌ C=CS(C)(=O)=O + CC=CBr: exchange of groups with methane, 6.5, 3.7
- C=C(C=CBr)S(C)(=O)=O + Cl (hydrogen chloride) ⇌ CC(Cl)(C=CBr)S(C)(=O)=O: addition of hydrogen chloride to the C=C bond, -13.3, -2.6
- C=C(C=CBr)S(C)(=O)=O + [H][H] (hydrogen) ⇌ C=C(CCBr)S(C)(=O)=O: hydrogenation of the C=C bond, -29.6, -20.8
- C=C(C=CBr)S(C)(=O)=O + Cl (hydrogen chloride) ⇌ C=C(C=CCl)S(C)(=O)=O + Br (hydrogen bromide): exchange of bromine for chlorine, 1.1, 1.1
- C=C(C=CBr)S(C)(=O)=O + C=C (ethylene) ⇌ CS(=O)(=O)C1=CC(Br)CCC1: Diels-Alder reaction with ethylene, -46.9, -33.0
- C=C(C=CBr)S(C)(=O)=O + BrBr (bromine) ⇌ CS(=O)(=O)C(Br)(C=CBr)CBr: addition of bromine to the C=C bond, -21.7, -10.3
- C=C(C=CBr)S(C)(=O)=O + C=CC=C (1,3-butadiene) ⇌ CS(=O)(=O)C1(C=CBr)CC=CCC1: Diels-Alder reaction with 1,3-butadiene, -40.8, -25.8
- C=C(C=CC#CC)N(C)C + [H][H] (hydrogen) ⇌ C=C(C=CC=CC)N(C)C: hydrogenation of the C#C bond to C=C, -40.7, -31.0
- C=C(C=CC#CC)N(C)C + Cl (hydrogen chloride) ⇌ CC#CC=CC(C)(Cl)N(C)C: addition of hydrogen chloride to the C=C bond, -13.8, -3.0
- C=C(C=CC#CC)N(C)C + O (water) ⇌ CC#CC=CC(C)(O)N(C)C: addition of water to the C=C bond, -9.1, 2.1
- C=C(C=CC#CC)N(C)C + C=CC=C (1,3-butadiene) ⇌ C=C(C1CC=CCC1C#CC)N(C)C: Diels-Alder reaction with 1,3-butadiene, -33.0, -18.1
- C=C(C=CC#CC)N(C)C + C=C (ethylene) ⇌ CC#CC1C=C(N(C)C)CCC1: Diels-Alder reaction with ethylene, -37.2, -23.3
- C=C(C=CC#CC)N(C)C + ClCl (chlorine) ⇌ C=C(C=CC#CC)N(C)CCl + Cl (hydrogen chloride): chlorination of a saturated carbon, -33.1, -32.5
- C=C(C=CC#CC)N(C)C + ClCl (chlorine) ⇌ C=C(C=CC#CCCl)N(C)C + Cl (hydrogen chloride): chlorination of a saturated carbon, -24.1, -23.1
- C=C(C=CC#CC)N(C)C + Br (hydrogen bromide) ⇌ C=C(C(Br)CC#CC)N(C)C: addition of hydrogen bromide to the C=C bond, -9.9, 1.1
- C=C(C=CC#N)C(=O)OC + C (methane) ⇌ C=C(C)C(=O)OC + C=CC#N (acrylonitrile): exchange of groups with methane, 6.4, 4.1
- C=C(C=CC#N)C(=O)OC + Br (hydrogen bromide) ⇌ C=C(CC(Br)C#N)C(=O)OC: addition of hydrogen bromide to the C=C bond, -10.3, 0.4
- C=C(C=CC#N)C(=O)OC + C=CC=C (1,3-butadiene) ⇌ COC(=O)C1(C=CC#N)CC=CCC1: Diels-Alder reaction with 1,3-butadiene, -35.6, -20.9
- C=C(C=CC#N)C(=O)OC + BrBr (bromine) ⇌ COC(=O)C(Br)(C=CC#N)CBr: addition of bromine to the C=C bond, -19.6, -8.4
- C=C(C=CC#N)C(=O)OC + [H][H] (hydrogen) ⇌ C=C(CCC#N)C(=O)OC: hydrogenation of the C=C bond, -27.9, -19.3
- C=C(C=CC#N)C(=O)OC + BrBr (bromine) ⇌ C=C(C(=O)OC)C(Br)C(Br)C#N: addition of bromine to the C=C bond, -18.1, -6.5
- C=C(C=CC#N)C(=O)OC + O (water) ⇌ C=C(C=CC(N)=O)C(=O)OC: addition of water to the C≡N bond, -18.2, -7.6
- C=C(C=CC#N)C(=O)OC + Br (hydrogen bromide) ⇌ COC(=O)C(C=CC#N)CBr: addition of hydrogen bromide to the C=C bond, -12.2, -1.6
- C=C(C=CC#N)CO + C=C (ethylene) ⇌ N#CC1C=C(CO)CCC1: Diels-Alder reaction with ethylene, -39.6, -25.9
- C=C(C=CC#N)CO + C (methane) ⇌ C=CC=CC#N + CCO (ethanol): exchange of groups with methane, 4.1, 1.9
- C=C(C=CC#N)CO + Br (hydrogen bromide) ⇌ C=C(CO)C(Br)CC#N: addition of hydrogen bromide to the C=C bond, -12.3, -1.4
- C=C(C=CC#N)CO + [H][H] (hydrogen) ⇌ C=C(CO)CCC#N: hydrogenation of the C=C bond, -25.5, -16.8
- C=C(C=CC#N)CO + [H][H] (hydrogen) ⇌ CC(C=CC#N)CO: hydrogenation of the C=C bond, -26.7, -18.4
- C=C(C=CC#N)CO + O (water) ⇌ C=C(C=CC(N)=O)CO: addition of water to the C≡N bond, -18.0, -7.3
- C=C(C=CC#N)CO + O (water) ⇌ N#CC=CC(CO)CO: addition of water to the C=C bond, -5.7, 5.8
- C=C(C=CC#N)CO + Br (hydrogen bromide) ⇌ CC(Br)(C=CC#N)CO: addition of hydrogen bromide to the C=C bond, -15.8, -4.8
- C=C(C=CC#N)c1ccc(C(F)(F)F)cc1 + C=CC=C (1,3-butadiene) ⇌ N#CC=CC1(c2ccc(C(F)(F)F)cc2)CC=CCC1: Diels-Alder reaction with 1,3-butadiene, -34.7, -19.2
- C=C(C=CC#N)c1ccc(C(F)(F)F)cc1 + O[N+](=O)[O-] (nitric acid) ⇌ C=C(C=CC#N)c1ccc(C(F)(F)F)c([N+](=O)[O-])c1 + O (water): nitration of the aromatic ring with nitric acid, -21.7, -19.7
- C=C(C=CC#N)c1ccc(C(F)(F)F)cc1 + O (water) ⇌ C=C(C=CC(N)=O)c1ccc(C(F)(F)F)cc1: addition of water to the C≡N bond, -18.3, -7.7
- C=C(C=CC#N)c1ccc(C(F)(F)F)cc1 + Cl (hydrogen chloride) ⇌ C=C(c1ccc(C(F)(F)F)cc1)C(Cl)CC#N: addition of hydrogen chloride to the C=C bond, -9.7, 1.3
- C=C(C=CC#N)c1ccc(C(F)(F)F)cc1 + C (methane) ⇌ C=C(C)c1ccc(C(F)(F)F)cc1 + C=CC#N (acrylonitrile): exchange of groups with methane, 7.2, 4.9
- C=C(C=CC#N)c1ccc(C(F)(F)F)cc1 + C=CC=C (1,3-butadiene) ⇌ C=C(c1ccc(C(F)(F)F)cc1)C1CC=CCC1C#N: Diels-Alder reaction with 1,3-butadiene, -36.6, -21.1
- C=C(C=CC#N)c1ccc(C(F)(F)F)cc1 + Br (hydrogen bromide) ⇌ C=C(c1ccc(C(F)(F)F)cc1)C(Br)CC#N: addition of hydrogen bromide to the C=C bond, -11.8, -0.6
- C=C(C=CC#N)c1ccc(C(F)(F)F)cc1 + ClCl (chlorine) ⇌ C=C(C=CC#N)c1ccc(C(F)(F)F)c(Cl)c1 + Cl (hydrogen chloride): chlorination of the aromatic ring, -25.8, -24.9
- C=C(C=CC(C)(C)C)B(O)O + ClCl (chlorine) ⇌ C=C(C=CC(C)(C)CCl)B(O)O + Cl (hydrogen chloride): chlorination of a saturated carbon, -28.8, -28.0
- C=C(C=CC(C)(C)C)B(O)O + Cl (hydrogen chloride) ⇌ C=C(CC(Cl)C(C)(C)C)B(O)O: addition of hydrogen chloride to the C=C bond, -12.3, -1.5
- C=C(C=CC(C)(C)C)B(O)O + C=CC=C (1,3-butadiene) ⇌ C=C(B(O)O)C1CC=CCC1C(C)(C)C: Diels-Alder reaction with 1,3-butadiene, -30.6, -14.8
- C=C(C=CC(C)(C)C)B(O)O + O (water) ⇌ C=C(CC(O)C(C)(C)C)B(O)O: addition of water to the C=C bond, -9.9, 2.1
- C=C(C=CC(C)(C)C)B(O)O + C=CC=C (1,3-butadiene) ⇌ CC(C)(C)C=CC1(B(O)O)CC=CCC1: Diels-Alder reaction with 1,3-butadiene, -33.7, -18.7
- C=C(C=CC(C)(C)C)B(O)O + O (water) ⇌ C=C(B(O)O)C(O)CC(C)(C)C: addition of water to the C=C bond, -8.7, 3.1
- C=C(C=CC(C)(C)C)B(O)O + Br (hydrogen bromide) ⇌ C=C(CC(Br)C(C)(C)C)B(O)O: addition of hydrogen bromide to the C=C bond, -14.1, -3.1
- C=C(C=CC(C)(C)C)B(O)O + [H][H] (hydrogen) ⇌ CC(C=CC(C)(C)C)B(O)O: hydrogenation of the C=C bond, -25.5, -17.2
- C=C(C=CC(C)(C)C)C(=O)O + BrBr (bromine) ⇌ CC(C)(C)C=CC(Br)(CBr)C(=O)O: addition of bromine to the C=C bond, -22.0, -10.4
- C=C(C=CC(C)(C)C)C(=O)O + [H][H] (hydrogen) ⇌ CC(C=CC(C)(C)C)C(=O)O: hydrogenation of the C=C bond, -26.8, -18.7
- C=C(C=CC(C)(C)C)C(=O)O + C=CC=C (1,3-butadiene) ⇌ CC(C)(C)C=CC1(C(=O)O)CC=CCC1: Diels-Alder reaction with 1,3-butadiene, -36.3, -21.3
- C=C(C=CC(C)(C)C)C(=O)O + ClCl (chlorine) ⇌ C=C(C=CC(C)(C)CCl)C(=O)O + Cl (hydrogen chloride): chlorination of a saturated carbon, -28.6, -28.1
- C=C(C=CC(C)(C)C)C(=O)O + O (water) ⇌ C=C(CC(O)C(C)(C)C)C(=O)O: addition of water to the C=C bond, -9.6, 1.8
- C=C(C=CC(C)(C)C)C(=O)O + O (water) ⇌ CC(C)(C)C=CC(C)(O)C(=O)O: addition of water to the C=C bond, -11.0, 0.3
- C=C(C=CC(C)(C)C)C(=O)O + C=CC=C (1,3-butadiene) ⇌ C=C(C(=O)O)C1CC=CCC1C(C)(C)C: Diels-Alder reaction with 1,3-butadiene, -32.8, -16.8
- C=C(C=CC(C)(C)C)C(=O)O + Cl (hydrogen chloride) ⇌ CC(C)(C)C=CC(C)(Cl)C(=O)O: addition of hydrogen chloride to the C=C bond, -10.5, 0.3